Computed bonds broken and formed (isolated molecules, 298.15 K, bond dissociation enthalpies in kcal/mol, ±0.5 kcal/mol):

O=CC=CCC1CC1 + bromine (BrBr) → bromocyclopropane (BrC1CC1) + O=CC=CCBr; broken C-C in O=CC=CCC1CC1 82.1, Br-Br in bromine (BrBr) 46.0; formed C-Br in bromocyclopropane (BrC1CC1) 77.5, C-Br in O=CC=CCBr 52.7; ΔH 128.1 - 130.2 = -2.1 kcal/mol